Heats of reaction (computed, gas phase, 298.15 K, ±3 kJ/mol)

| reaction | type | ΔH (kJ/mol) | Gibbs energy of reaction (kJ/mol) |
| --- | --- | --- | --- |
| COc1cocc1CO -> COc1cocc1C=O + hydrogen, [H][H] | loss of hydrogen from the alcohol | 65.9 | 30.0 |
| COc1cocc1CO + chlorine, ClCl -> COc1coc(Cl)c1CO + hydrogen chloride, Cl | chlorination of the aromatic ring | -113.5 | -111.8 |
| COc1cocc1CO + chlorine, ClCl -> OCc1cocc1OCCl + hydrogen chloride, Cl | chlorination of a saturated carbon | -121.4 | -119.5 |
| COc1cocc1CO + methane, C -> methanol, CO + COc1cocc1C | exchange of groups with methane | 19.8 | 10.9 |
| COc1cocc1CO + chlorine, ClCl -> COc1cocc1C(O)Cl + hydrogen chloride, Cl | chlorination of a saturated carbon | -137.6 | -133.8 |
| COc1cocc1CO + chlorine, ClCl -> COc1c(CO)coc1Cl + hydrogen chloride, Cl | chlorination of the aromatic ring | -101.5 | -99.9 |
| COc1cocc1CO + nitric acid, O[N+](=O)[O-] -> COc1c(CO)coc1[N+](=O)[O-] + water, O | nitration of the aromatic ring with nitric acid | -94.4 | -89.9 |
| COc1cocc1CO + nitric acid, O[N+](=O)[O-] -> COc1coc([N+](=O)[O-])c1CO + water, O | nitration of the aromatic ring with nitric acid | -112.2 | -104.5 |